## Isomers, calculated (isolated molecules, 298.15 K)

### C7H14N2O2 (±0.9 kJ/mol)

isomer,relative enthalpy (kJ/mol)
CC(=O)N[C@H]1C[C@H](CN)CO1,0.0
CC(=O)N[C@H]1C[C@@H](CN)CO1,4.6

### C6H8N2O2 (±1.9 kJ/mol)

isomer,relative enthalpy (kJ/mol)
COC(=O)N1C=CNC=C1,0.0
O=C(O)CN1C=CNC=C1,23.8
CC(=O)NC1=C[C@H]1C(N)=O,49.5
CC(=O)ON1C=CNC=C1,150.5
N#CC[C@H]1CC[C@@H]1[N+](=O)[O-],255.4
N[C@@H]1C=C[C@H]([N+](=O)[O-])C=C1,271.4

### C8H16O2Si (±0.9 kJ/mol)

isomer,relative enthalpy (kJ/mol)
C=C[C@H](O/C=C\O)[Si](C)(C)C,0.0
C=C[C@H](O/C=C/O)[Si](C)(C)C,18.8

### C9H11N3O2 (±1 kJ/mol)

isomer,relative enthalpy (kJ/mol)
C/N=C(\N)Cc1ccc([N+](=O)[O-])cc1,0.0
C/N=C(/N)Cc1ccc([N+](=O)[O-])cc1,10.1

### C6H5ClN2O2 (±2 kJ/mol)

isomer,relative enthalpy (kJ/mol)
NC(=O)c1cc(O)cc(Cl)n1,0.0
COC(=O)c1cnc(Cl)cn1,109.4

### C8H10F3N (±0.9 kJ/mol)

isomer,relative enthalpy (kJ/mol)
N#C[C@H]1CCCC[C@H]1C(F)(F)F,0.0
N#C[C@H]1CCCC[C@@H]1C(F)(F)F,2.8

### C6H9N3S (±1.9 kJ/mol)

isomer,relative enthalpy (kJ/mol)
CSc1ncc(CN)cn1,0.0
CSc1cnc(CN)nc1,6.6
CN(C)c1cnc(S)nc1,36.9

### C5H10O5 (±1.9 kJ/mol)

isomer,relative enthalpy (kJ/mol)
COCCC(O)(O)C(=O)O,0.0
O=C(O)CCOCOCO,29.4
COC(=O)C[C@H](O)COO,268.8
COCOC(=O)COOC,351.8